# Electron affinities of radicals (calculated, isolated molecules, 298.15 K, machine-learned potential, ±0.02 eV)

{"radical": "N[CH]C(=O)Nc1cccc([N+](=O)[O-])c1", "anion": "N[CH-]C(=O)Nc1cccc([N+](=O)[O-])c1", "electron_affinity_ev": 1.613}
{"radical": "COC(=O)C1CCC[C]1C=O", "anion": "COC(=O)C1CCC[C-]1C=O", "electron_affinity_ev": 1.826}
{"radical": "COC(=O)[C]1CCCC1C=O", "anion": "COC(=O)[C-]1CCCC1C=O", "electron_affinity_ev": 1.885}
{"radical": "COCNCC[O]", "anion": "COCNCC[O-]", "electron_affinity_ev": 2.192}
{"radical": "O=C(O)[CH]C[N+](=O)[O-]", "anion": "O=C(O)[CH-]C[N+](=O)[O-]", "electron_affinity_ev": 2.585}
{"radical": "NCC(=O)[N]c1cccc([N+](=O)[O-])c1", "anion": "NCC(=O)[N-]c1cccc([N+](=O)[O-])c1", "electron_affinity_ev": 3.379}
{"radical": "[O]C(=O)CC[N+](=O)[O-]", "anion": "O=C([O-])CC[N+](=O)[O-]", "electron_affinity_ev": 4.018}